Isomers of C9H17NO (calculated, isolated molecules, 298.15 K, from a machine-learned potential, ±0.9 kJ/mol)

isomer: ΔH relative to the lowest isomer listed (kJ/mol)
C=C[C@@H](N/C=C\C(C)C)OC: 2
C=C[C@@H](N/C=C/C(C)C)OC: 0